**Calculated electron affinities of radicals (isolated molecules, 298.15 K, ±0.6 kcal/mol)**

radical: anion | electron affinity (kcal/mol)
[CH2]C(=O)Nc1cccc(CCO)c1: [CH2-]C(=O)Nc1cccc(CCO)c1 | 46.8
CC(=O)Nc1cnc(C[O])nc1: CC(=O)Nc1cnc(C[O-])nc1 | 51.6
CC(=O)Nc1cccc(CC[O])c1: CC(=O)Nc1cccc(CC[O-])c1 | 54.9
[CH2]C(=O)Nc1cnc(CO)nc1: [CH2-]C(=O)Nc1cnc(CO)nc1 | 55.1
CC(=O)[N]c1cccc(CCO)c1: CC(=O)[N-]c1cccc(CCO)c1 | 65.2
CC(=O)[N]c1cnc(CO)nc1: CC(=O)[N-]c1cnc(CO)nc1 | 76.9